Bonds broken and formed, computed (isolated molecules, 298.15 K, bond dissociation enthalpies in kJ/mol, from a machine-learned potential, ±1.9 kJ/mol):

NC(=O)CSCS + Br (hydrogen bromide) -> SCSCBr + NC=O (formamide); broken C-C in NC(=O)CSCS 340.1, Br-H in Br (hydrogen bromide) 364.7; formed C-Br in SCSCBr 267.1, C-H in NC=O (formamide) 392.6; ΔH 704.8 - 659.7 = 45.1 kJ/mol